Electron affinities of radicals (computed, isolated molecules, 298.15 K, machine-learned potential, ±0.5 kcal/mol)

radical: anion, electron affinity (kcal/mol)
CCC[C](N)C(=O)NCC: CCC[C-](N)C(=O)NCC, 22.5
CCCC([NH])C(=O)NCC: CCCC([NH-])C(=O)NCC, 36.8
CCCC(N)C(=O)[N]CC: CCCC(N)C(=O)[N-]CC, 65.8